**Calculated geometry (isolated molecules, Å, at the energy minimum)**

O[C@@H](Cc1ccco1)[C@H](O)C(F)(F)F, C8H9F3O3

23
C8H9F3O3
C -0.306 0.436 -0.824
H -1.859 -0.044 0.251
H -1.278 -0.697 4.458
H 1.607 -0.061 0.034
C -0.596 -1.087 2.341
C 1.369 0.503 -2.755
F 1.738 1.717 -2.319
O -1.676 0.079 -0.687
C -0.167 0.830 3.387
O -0.318 -1.125 -2.679
C -0.774 -0.365 3.568
H -1.189 -1.322 -2.318
F 2.259 -0.377 -2.296
H 0.533 -1.442 -0.192
O 0.375 0.909 2.141
H -0.929 -2.083 2.111
C 0.574 -0.396 0.110
H -0.685 0.901 -2.864
H -0.170 1.497 -0.601
F 1.462 0.508 -4.083
C 0.113 -0.274 1.515
C -0.049 0.201 -2.312
H -0.032 1.692 4.013

Rotational constants (GHz): 1.580, 0.351, 0.325

C=CCCN(C=O)CC1CC1, C9H15NO

26
C9H15NO
C -0.895 0.995 -2.042
C -0.986 -2.230 0.053
H -0.371 -2.441 0.924
C 0.585 -0.715 -1.209
H -0.590 0.360 1.055
C 2.002 0.922 1.580
C 1.212 2.032 2.212
N -0.209 0.485 -0.995
H -1.469 1.896 -1.776
H -2.787 -2.364 1.146
H 1.098 -0.612 -2.164
H 1.333 -0.765 -0.420
C 1.030 1.718 0.755
H -1.049 1.866 0.276
C -0.271 1.101 0.317
H -2.951 -1.982 -0.656
H 0.395 -2.824 -1.456
H 0.410 1.754 2.881
H 3.058 1.077 1.417
C -0.269 -1.985 -1.235
H -0.983 -1.904 -2.055
H 1.728 2.942 2.475
O -0.892 0.529 -3.166
H 1.725 -0.090 1.839
H 1.456 2.422 0.051
C -2.311 -2.187 0.192

Rotational constants (GHz): 1.357, 0.748, 0.587

Cc1nnc(/C=C/O)c(N)c1S[C@@H]1C[C@@H]1CO, C11H15N3O2S

32
C11H15N3O2S
H 1.683 3.659 0.949
C 1.176 -1.703 1.329
H 3.286 3.267 0.176
C -2.343 -2.551 -0.692
H 2.376 -1.097 2.998
C 2.248 3.001 0.302
H -4.266 -3.190 -2.057
C -0.866 -0.814 0.453
C -3.040 -1.820 -1.573
O -4.109 -2.267 -2.275
H 3.201 -0.994 1.453
C 1.488 2.377 -0.833
C 1.893 1.541 0.356
C 0.347 -0.595 1.091
C 2.492 -1.587 2.033
H 2.899 -2.584 2.171
H -1.611 1.006 0.830
C -1.140 -2.137 0.035
H 2.047 2.157 -1.733
C 0.078 2.827 -1.091
H 2.703 0.844 0.193
H 0.108 3.784 -1.613
N -0.317 -3.142 0.325
O -0.641 1.938 -1.921
H -2.717 -0.068 0.152
H -2.605 -3.593 -0.547
N 0.829 -2.938 0.966
H -2.799 -0.802 -1.841
H -0.436 2.991 -0.138
N -1.752 0.224 0.205
S 0.788 1.027 1.658
H -0.999 1.240 -1.358

Rotational constants (GHz): 0.559, 0.327, 0.226

Cc1nnc(/C=C/O)c(N)c1S[C@@H]1C[C@H]1CO, C11H15N3O2S

32
C11H15N3O2S
C -1.807 -3.213 -0.645
H -1.132 -3.949 -1.083
H 1.510 1.344 -1.718
C -1.435 -1.822 -1.056
C -0.905 2.094 -2.312
C 1.168 -1.593 2.822
N 1.329 0.613 -1.043
H -1.486 2.307 -3.202
C 0.469 -0.423 2.202
H 1.837 0.982 3.029
C -0.176 -1.267 -0.773
H 0.212 2.978 -0.718
H -0.807 4.471 -2.872
N -2.369 -1.150 -1.730
H 2.462 -0.661 1.293
H 0.148 1.316 3.414
C -0.985 0.706 -1.842
C 0.818 0.976 2.625
O -0.290 4.389 -2.065
C 0.082 0.020 -1.221
H 1.084 1.483 0.776
H 0.611 -2.511 2.933
H -0.556 -0.574 1.886
N -2.145 0.106 -2.102
H -1.746 -3.327 0.437
C -0.301 3.096 -1.662
H 2.070 -0.076 -1.018
S 1.047 -2.231 0.061
C 1.514 -1.167 1.417
O 0.692 1.896 1.558
H 1.907 -1.401 3.586
H -2.820 -3.413 -0.978

Rotational constants (GHz): 0.533, 0.368, 0.252

COC(=O)/C(=C/CCc1cncs1)c1[nH]nnc1C=O, C12H12N4O3S

32
C12H12N4O3S
H -2.284 -0.581 -4.177
C 0.233 0.636 -0.833
S 0.228 -1.285 3.019
C 1.430 0.992 -0.346
H 2.238 1.045 -1.068
N -2.752 0.745 1.329
C 1.203 -2.200 0.889
H 1.804 -2.371 0.008
O -0.516 3.455 0.689
C -0.443 -2.670 2.257
C 0.148 0.344 -2.294
H 3.241 -0.385 1.078
C -0.971 0.510 -0.003
H -1.449 -1.542 -0.244
H -2.299 3.285 1.631
C 1.770 1.215 1.086
N -2.731 -0.492 0.944
O 1.070 0.426 -3.066
H -1.302 -3.170 2.676
C -1.689 1.401 0.778
C 2.398 -0.062 1.691
H -0.980 0.550 -4.638
C -1.240 -0.323 -4.048
H 2.791 0.175 2.679
H 0.891 1.493 1.663
C -1.486 2.822 1.050
H 2.487 2.032 1.163
C 1.413 -1.183 1.775
N 0.149 -3.041 1.158
N -1.666 -0.633 0.135
O -1.088 -0.036 -2.651
H -0.597 -1.152 -4.332

Rotational constants (GHz): 0.408, 0.285, 0.263